Enthalpies of homolysis, calculated (isolated molecules, 298.15 K, machine-learned potential, ±0.5 kcal/mol)

C=CS(=O)(=O)CCSC:

bond: radicals formed; enthalpy of homolysis (kcal/mol)
C-S: C=C[S](=O)=O + [CH2]CSC; 70.8
C-S: [CH2]CS(=O)(=O)C=C + C[S]; 72.0
C-S: C=CS(=O)(=O)CC[S] + methyl radical ([CH3]); 74.2
C-S: vinyl radical ([CH]=C) + CSCC[S](=O)=O; 79.6
C-C: [CH2]S(=O)(=O)C=C + [CH2]SC; 84.6
C-H: C=CS(=O)(=O)C[CH]SC + hydrogen atom ([H]); 91.1
C-H: [CH2]SCCS(=O)(=O)C=C + hydrogen atom ([H]); 93.9
C-H: C=CS(=O)(=O)[CH]CSC + hydrogen atom ([H]); 98.1
C-H: [CH]=CS(=O)(=O)CCSC + hydrogen atom ([H]); 111.1
C-H: C=[C]S(=O)(=O)CCSC + hydrogen atom ([H]); 111.4

N#CCNc1cccc(N)c1:

C-N: [CH2]C#N + [NH]c1cccc(N)c1; 63.6
C-H: N#C[CH]Nc1cccc(N)c1 + hydrogen atom ([H]); 81.5
N-H: N#CC[N]c1cccc(N)c1 + hydrogen atom ([H]); 88.4
N-H: N#CCNc1cccc([NH])c1 + hydrogen atom ([H]); 91.5
C-N: N#CC[NH] + Nc1c[c]ccc1; 101.7
C-N: N#CCNc1c[c]ccc1 + amino radical ([NH2]); 104.7
C-C: [C]#N + [CH2]Nc1cccc(N)c1; 108.9
C-H: N#CCNc1c[c]cc(N)c1 + hydrogen atom ([H]); 112.6
C-H: N#CCNc1[c]c(N)ccc1 + hydrogen atom ([H]); 113.1
C-H: N#CCNc1[c]ccc(N)c1 + hydrogen atom ([H]); 113.7
C-H: N#CCNc1cc[c]c(N)c1 + hydrogen atom ([H]); 114.4